## Heats of reaction (calculated, gas phase, 298.15 K, machine-learned potential, ±3 kJ/mol)

reaction: type; ΔH (kJ/mol)
- O=CC1CN(S)CCO1 + methane, C ⇌ formaldehyde, C=O + CC1CN(S)CCO1: exchange of groups with methane; 28.4
- O=CC1CN(S)CCO1 + water, O ⇌ OC(O)C1CN(S)CCO1: hydration of the carbonyl group; -34.0
- O=CC1CN(S)CCO1 + hydrogen peroxide, OO ⇌ O=C(O)C1CN(S)CCO1 + water, O: oxidation of the C(=O)-H group with hydrogen peroxide; -362.6
- O=CC1CN(S)CCO1 + methylamine, CN ⇌ CN=CC1CN(S)CCO1 + water, O: imine formation with methylamine; -26.0
- O=CC1CN(c2ccccc2)CCO1 + chlorine, ClCl ⇌ O=CC1CN(c2ccc(Cl)cc2)CCO1 + hydrogen chloride, Cl: chlorination of the aromatic ring; -122.1
- O=CC1CN(c2ccccc2)CCO1 + hydrogen peroxide, OO ⇌ O=C(O)C1CN(c2ccccc2)CCO1 + water, O: oxidation of the C(=O)-H group with hydrogen peroxide; -368.1
- O=CC1CN(c2ccccc2)CCO1 + hydrogen, [H][H] ⇌ OCC1CN(c2ccccc2)CCO1: hydrogenation of the C=O bond; -85.5
- O=CC1CN(c2ccccc2)CCO1 + chlorine, ClCl ⇌ O=CC1OCCN(c2ccccc2)C1Cl + hydrogen chloride, Cl: chlorination of a saturated carbon; -138.1
- O=CN1CCOC(C(=O)O)C1 + methanol, CO ⇌ COC(=O)C1CN(C=O)CCO1 + water, O: esterification with methanol; -18.7
- O=CN1CCOC(C(=O)O)C1 + chlorine, ClCl ⇌ O=CN1CC(Cl)OC(C(=O)O)C1 + hydrogen chloride, Cl: chlorination of a saturated carbon; -128.4
- O=CN1CCOC(C(=O)O)C1 + methylamine, CN ⇌ CNC(=O)C1CN(C=O)CCO1 + water, O: condensation of the acid with methylamine; -45.8
- O=CN1CCOC(C(=O)O)C1 + methane, C ⇌ CC1CN(C=O)CCO1 + formic acid, O=CO: exchange of groups with methane; 19.1